Conformers, calculated (isolated molecules, atoms numbered as in the SMILES, hydrogens last, from a machine-learned potential, ±0.004 eV)

C=C[C@H]1C=C(c2ccc(N)cc2)C1:

conformer: shape | relative energy (eV)
- 1: C1-C2-C3-C4 130°; C4-C5-C6-C7 -1°; C8-C9-N10-H21 157° | 0.000
- 2: C1-C2-C3-C4 2°; C4-C5-C6-C7 178°; C8-C9-N10-H21 -156° | 0.016

COC(=O)c1ncc(NO)[nH]1:

- 1: C1-O2-C3-O4 0°; O2-C3-C5-N6 1°; C7-C8-N9-O10 114°; C8-N9-O10-H17 131° | 0.000
- 2: C1-O2-C3-O4 0°; O2-C3-C5-N6 0°; C7-C8-N9-O10 1°; C8-N9-O10-H17 -116° | 0.070
- 3: C1-O2-C3-O4 0°; O2-C3-C5-N6 -178°; C7-C8-N9-O10 113°; C8-N9-O10-H17 132° | 0.083
- 4: C1-O2-C3-O4 0°; O2-C3-C5-N6 -179°; C7-C8-N9-O10 -3°; C8-N9-O10-H17 -116° | 0.159

OCc1ccnc(Cl)n1:

- 1: H10-O1-C2-C3 -1°; O1-C2-C3-C4 -179°; hydrogen bond O1-H···N9 2.01 Å | 0.000
- 2: H10-O1-C2-C3 -180°; O1-C2-C3-C4 0° | 0.039

O=C(O)c1cc(S)nc(C(=O)O)c1:

- 1: O1-C2-O3-H14 0°; O1-C2-C4-C5 0°; C5-C6-S7-H16 -179°; N8-C9-C10-O11 180°; C9-C10-O12-H17 0°; hydrogen bond O12-H···N8 2.00 Å | 0.000
- 2: O1-C2-O3-H14 0°; O1-C2-C4-C5 0°; C5-C6-S7-H16 0°; N8-C9-C10-O11 180°; C9-C10-O12-H17 0°; hydrogen bond O12-H···N8 2.00 Å | 0.015
- 3: O1-C2-O3-H14 0°; O1-C2-C4-C5 180°; C5-C6-S7-H16 179°; N8-C9-C10-O11 180°; C9-C10-O12-H17 0°; hydrogen bond O12-H···N8 2.00 Å | 0.017
- 4: O1-C2-O3-H14 0°; O1-C2-C4-C5 179°; C5-C6-S7-H16 0°; N8-C9-C10-O11 180°; C9-C10-O12-H17 0°; hydrogen bond O12-H···N8 2.00 Å | 0.039

O=C(O)C/C=C/C=N/S:

- 1: O1-C2-O3-H10 1°; O1-C2-C4-C5 13°; C2-C4-C5-C6 132°; C5-C6-C7-N8 -179°; C7-N8-S9-H16 -179° | 0.000
- 2: O1-C2-O3-H10 -1°; O1-C2-C4-C5 123°; C2-C4-C5-C6 -119°; C5-C6-C7-N8 -180°; C7-N8-S9-H16 -179° | 0.022
- 3: O1-C2-O3-H10 -1°; O1-C2-C4-C5 -27°; C2-C4-C5-C6 -3°; C5-C6-C7-N8 179°; C7-N8-S9-H16 179° | 0.082
- 4: O1-C2-O3-H10 0°; O1-C2-C4-C5 -6°; C2-C4-C5-C6 -129°; C5-C6-C7-N8 12°; C7-N8-S9-H16 -178° | 0.137

O=C(O)C/C=C/C=N\S:

- 1: O1-C2-O3-H10 -1°; O1-C2-C4-C5 -15°; C2-C4-C5-C6 -130°; C5-C6-C7-N8 -180°; C7-N8-S9-H16 180° | 0.000
- 2: O1-C2-O3-H10 -1°; O1-C2-C4-C5 125°; C2-C4-C5-C6 -118°; C5-C6-C7-N8 -179°; C7-N8-S9-H16 -180° | 0.022
- 3: O1-C2-O3-H10 -1°; O1-C2-C4-C5 -23°; C2-C4-C5-C6 0°; C5-C6-C7-N8 179°; C7-N8-S9-H16 -179° | 0.067
- 4: O1-C2-O3-H10 177°; O1-C2-C4-C5 -143°; C2-C4-C5-C6 -110°; C5-C6-C7-N8 180°; C7-N8-S9-H16 180° | 0.198